Bond dissociation enthalpy by substituent, calculated (gas phase, 298.15 K, ±0.6 kcal/mol)

substituent,molecule,product,bond dissociation enthalpy (kcal/mol)
2-furyl,CC(=O)CCNC(=O)C(N)c1ccco1,CC(=O)CCNC(=O)[CH]c1ccco1 + [NH2],68.7
vinyl,C=CC(N)C(=O)NCCC(C)=O,C=C[CH]C(=O)NCCC(C)=O + [NH2],68.8
propynyl,CC#CC(N)C(=O)NCCC(C)=O,CC#C[CH]C(=O)NCCC(C)=O + [NH2],69.8
4-fluorophenyl,CC(=O)CCNC(=O)C(N)c1ccc(F)cc1,CC(=O)CCNC(=O)[CH]c1ccc(F)cc1 + [NH2],72.2
methyl,CC(=O)CCNC(=O)C(C)N,C[CH]C(=O)NCCC(C)=O + [NH2],80.5
H,CC(=O)CCNC(=O)CN,[CH2]C(=O)NCCC(C)=O + [NH2],83.5
fluoro,CC(=O)CCNC(=O)C(N)F,CC(=O)CCNC(=O)[CH]F + [NH2],88.4